# Conformers of N#CNC[C@]1(CN)CCC[C@@](S)(NO)C1, computed (gas phase, atoms numbered as in the SMILES, hydrogens last, machine-learned potential, ±0.004 eV)

{"conformer": "1", "shape": "C2-N3-C4-C5 75°; N3-C4-C5-C6 -70°; C4-C5-C6-N7 -50°; C5-C6-N7-H21 -140°; C10-C11-S12-H29 159°; C4 on C5 axial; C6 on C5 equatorial; S12 on C11 axial; N13 on C11 equatorial", "relative_energy_ev": 0.000}
{"conformer": "2", "shape": "C2-N3-C4-C5 -174°; N3-C4-C5-C6 -72°; C4-C5-C6-N7 64°; C5-C6-N7-H21 -166°; C10-C11-S12-H29 -141°; C4 on C5 axial; C6 on C5 equatorial; S12 on C11 axial; N13 on C11 equatorial; hydrogen bond N3-H···N7 2.05 Å", "relative_energy_ev": 0.004}
{"conformer": "3", "shape": "C2-N3-C4-C5 174°; N3-C4-C5-C6 68°; C4-C5-C6-N7 -64°; C5-C6-N7-H21 -74°; C10-C11-S12-H29 57°; C4 on C5 axial; C6 on C5 equatorial; S12 on C11 axial; N13 on C11 equatorial; hydrogen bond N3-H···N7 2.02 Å", "relative_energy_ev": 0.113}
{"conformer": "4", "shape": "C2-N3-C4-C5 142°; N3-C4-C5-C6 -73°; C4-C5-C6-N7 -178°; C5-C6-N7-H21 -153°; C10-C11-S12-H29 -21°; C4 on C5 axial; C6 on C5 equatorial; S12 on C11 axial; N13 on C11 equatorial", "relative_energy_ev": 0.153}
{"conformer": "5", "shape": "C2-N3-C4-C5 -96°; N3-C4-C5-C6 58°; C4-C5-C6-N7 176°; C5-C6-N7-H21 -91°; C10-C11-S12-H29 68°; C4 on C5 axial; C6 on C5 equatorial; S12 on C11 axial; N13 on C11 equatorial", "relative_energy_ev": 0.159}